Computed forces (±0.009 eV/Å), one bond to hydrogen stretched or pressed. Atoms in the order of the SMILES, hydrogens last

molecule                bond    relaxed length (Å)  length (Å)  force on H, away from its neighbour (eV/Å)  energy above the relaxed shape (eV)
CN(C)[C@H](CC=O)C(=O)O  C5–H19  1.093               0.962       6.329                                       0.366